Relaxed molecules, calculated positions (Å). Atoms in no particular order

atom  x (Å)   y (Å)   z (Å)
H1    -0.450  -1.715  1.408
C2    1.119   0.556   -0.126
H3    1.059   3.985   1.805
H4    -0.668  -3.309  -2.025
H5    -0.912  0.342   -0.825
H6    -0.626  3.774   1.355
O7    0.847   1.871   0.313
C8    0.171   3.381   1.981
C9    -0.055  -1.687  -0.725
C10   -0.644  -2.221  -2.024
H11   1.892   0.063   0.447
H12   -1.668  -1.864  -2.151
H13   -1.898  -1.752  0.402
C14   -0.871  -2.116  0.487
H15   -0.116  3.427   3.025
O16   0.332   1.000   2.321
H17   0.862   1.260   -1.996
C18   0.034   -0.188  -0.774
H19   -0.057  -1.888  -2.879
C20   0.445   1.957   1.604
H21   -0.910  -3.202  0.564
H22   0.965   -2.066  -0.625
N23   1.153   0.393   -1.559

Bonds of each atom but hydrogen, with their lengths:
C2: O7 1.413, H11 1.081, C18 1.467, N23 1.443
O7: C2 1.413, C20 1.355
C8: H3 1.088, H6 1.087, H15 1.084, C20 1.498
C9: C10 1.523, C14 1.523, C18 1.502, H22 1.093
C10: H4 1.088, C9 1.523, H12 1.092, H19 1.089
C14: H1 1.089, C9 1.523, H13 1.093, H21 1.089
O16: C20 1.201
C18: C2 1.467, H5 1.086, C9 1.502, N23 1.485
C20: O7 1.355, C8 1.498, O16 1.201
N23: C2 1.443, H17 1.014, C18 1.485

Double bond: O16=C20

SMILES: CC(=O)O[C@@H]1N[C@H]1C(C)C

Atoms in the order of the SMILES: C8, C20, O16, O7, C2, N23, C18, C9, C14, C10

---

atom  x (Å)   y (Å)   z (Å)
C1    0.714   -1.047  -0.300
H2    -2.001  0.806   0.518
F3    2.063   2.802   2.080
H4    -2.814  -1.187  -2.866
H5    -1.190  -0.478  -2.954
H6    -0.284  2.058   1.771
C7    -2.064  -0.619  -2.320
C8    -0.008  1.189   1.192
C9    -0.968  0.484   0.483
C10   -1.672  -1.356  -1.060
H11   -2.474  0.358   -2.071
C12   2.351   1.501   1.957
C13   -0.614  -0.635  -0.270
H14   -2.547  -1.524  -0.428
F15   2.447   1.008   3.201
H16   2.711   -0.666  0.387
H17   0.987   -1.919  -0.874
F18   3.568   1.412   1.411
C19   1.680   -0.345  0.411
F20   -1.203  -2.614  -1.423
C21   1.319   0.772   1.152

Bonds of each atom but hydrogen, with their lengths:
C1: C13 1.391, H17 1.079, C19 1.390
F3: C12 1.338
C7: H4 1.088, H5 1.089, C10 1.511, H11 1.088
C8: H6 1.080, C9 1.386, C21 1.392
C9: H2 1.083, C8 1.386, C13 1.394
C10: C7 1.511, C13 1.504, H14 1.092, F20 1.391
C12: F3 1.338, F15 1.342, F18 1.337, C21 1.498
C13: C1 1.391, C9 1.394, C10 1.504
F15: C12 1.342
F18: C12 1.337
C19: C1 1.390, H16 1.080, C21 1.388
F20: C10 1.391
C21: C8 1.392, C12 1.498, C19 1.388

Aromatic bonds: C1:C13, C1:C19, C8:C9, C8:C21, C9:C13, C19:C21

SMILES: C[C@@H](F)c1ccc(C(F)(F)F)cc1

Atoms in the order of the SMILES: C7, C10, F20, C13, C9, C8, C21, C12, F15, F3, F18, C19, C1

---

atom  x (Å)   y (Å)   z (Å)
H1    -1.369  -0.646  -1.260
H2    1.570   -2.680  -0.166
C3    -0.050  2.037   0.572
H4    -0.328  3.080   0.441
H5    -1.730  1.657   -0.830
C6    0.358   -0.937  0.037
H7    0.184   0.886   2.075
Cl8   0.757   -2.236  -2.337
O9    -0.239  1.742   1.941
H10   -0.178  -2.981  -0.317
O11   1.003   -0.591  1.013
C12   0.637   -2.301  -0.563
H13   1.002   1.927   0.292
C14   -0.899  1.175   -0.329
C15   -0.716  -0.133  -0.567

Bonds of each atom but hydrogen, with their lengths:
C3: H4 1.087, O9 1.413, H13 1.094, C14 1.509
C6: O11 1.220, C12 1.516, C15 1.471
Cl8: C12 1.779
O9: C3 1.413, H7 0.964
O11: C6 1.220
C12: H2 1.082, C6 1.516, Cl8 1.779, H10 1.090
C14: C3 1.509, H5 1.083, C15 1.342
C15: H1 1.082, C6 1.471, C14 1.342

Double bonds: C6=O11, C14=C15

SMILES: O=C(/C=C\CO)CCl

Atoms in the order of the SMILES: O11, C6, C15, C14, C3, O9, C12, Cl8

---

atom  x (Å)   y (Å)   z (Å)
F1    -0.530  -1.923  -4.326
F2    -0.600  -3.045  -2.488
H3    2.257   1.569   1.537
C4    0.619   -0.551  2.076
H5    -1.287  1.376   2.602
H6    1.564   0.240   -0.386
H7    -0.064  -1.369  1.851
C8    0.283   0.705   1.274
H9    0.308   1.407   -0.754
H10   -0.138  -1.590  -0.373
F11   -2.145  -1.612  -2.934
H12   -1.397  -0.422  -0.736
C13   -0.025  -0.762  -2.345
C14   0.504   0.467   -0.227
H15   1.027   -1.000  -2.506
C16   -0.335  -0.636  -0.860
C17   -0.826  -1.837  -3.022
H18   1.635   -0.888  1.867
C19   1.213   1.835   1.711
H20   -1.440  1.988   0.954
H21   -1.861  0.312   1.324
H22   1.001   2.751   1.156
H23   -0.238  0.170   -2.869
H24   1.090   2.047   2.774
H25   0.546   -0.346  3.145
C26   -1.161  1.117   1.549

Bonds of each atom but hydrogen, with their lengths:
F1: C17 1.340
F2: C17 1.340
C4: H7 1.089, C8 1.528, H18 1.091, H25 1.091
C8: C4 1.528, C14 1.536, C19 1.527, C26 1.527
F11: C17 1.341
C13: H15 1.091, C16 1.522, C17 1.502, H23 1.090
C14: H6 1.096, C8 1.536, H9 1.095, C16 1.524
C16: H10 1.089, H12 1.090, C13 1.522, C14 1.524
C17: F1 1.340, F2 1.340, F11 1.341, C13 1.502
C19: H3 1.091, C8 1.527, H22 1.092, H24 1.091
C26: H5 1.092, C8 1.527, H20 1.091, H21 1.090

SMILES: CC(C)(C)CCCC(F)(F)F

Atoms in the order of the SMILES: C26, C8, C19, C4, C14, C16, C13, C17, F2, F11, F1

---

atom  x (Å)   y (Å)   z (Å)
C1    0.739   -0.176  -0.622
O2    -4.479  1.834   -2.135
H3    -0.634  -2.167  2.105
H4    2.346   0.893   1.925
H5    1.691   1.669   4.170
C6    -0.498  -0.889  3.824
H7    2.365   -1.159  0.378
C8    0.746   0.363   -3.088
H9    -1.186  0.146   0.325
N10   -3.307  1.895   -2.101
O11   -2.748  0.665   -1.706
H12   -1.154  -1.176  -0.840
H13   1.116   1.378   -2.915
H14   -1.293  -1.396  4.353
H15   1.086   0.838   -0.389
H16   -0.136  0.530   5.395
C17   1.276   -1.117  0.462
H18   2.373   -0.536  -1.983
C19   -0.125  -1.324  2.556
C20   -0.788  -0.163  -0.642
H21   -1.041  1.793   -1.498
C22   -1.307  0.758   -1.726
C23   0.151   0.191   4.410
H24   -1.161  -0.617  -3.344
C25   1.176   0.832   3.720
H26   1.120   0.055   -4.064
H27   0.987   -1.591  -2.217
C28   1.544   0.393   2.454
H29   -1.163  1.072   -3.842
C30   1.281   -0.558  -1.997
C31   0.897   -0.688  1.853
H32   0.900   -2.125  0.271
C33   -0.779  0.376   -3.095

Bonds of each atom but hydrogen, with their lengths:
C1: H15 1.097, C17 1.533, C20 1.527, C30 1.527
O2: N10 1.174
C6: H14 1.081, C19 1.391, C23 1.390
C8: H13 1.094, H26 1.090, C30 1.525, C33 1.525
N10: O2 1.174, O11 1.408
O11: N10 1.408, C22 1.444
C17: C1 1.533, H7 1.093, C31 1.504, H32 1.093
C19: H3 1.083, C6 1.391, C31 1.394
C20: C1 1.527, H9 1.090, H12 1.095, C22 1.514
C22: O11 1.444, C20 1.514, H21 1.093, C33 1.516
C23: C6 1.390, H16 1.081, C25 1.392
C25: H5 1.081, C23 1.392, C28 1.390
C28: H4 1.083, C25 1.390, C31 1.396
C30: C1 1.527, C8 1.525, H18 1.092, H27 1.096
C31: C17 1.504, C19 1.394, C28 1.396
C33: C8 1.525, C22 1.516, H24 1.093, H29 1.091

Double bond: O2=N10
Aromatic bonds: C6:C19, C6:C23, C19:C31, C23:C25, C25:C28, C28:C31

SMILES: O=NO[C@@H]1CCC[C@H](Cc2ccccc2)C1

Atoms in the order of the SMILES: O2, N10, O11, C22, C33, C8, C30, C1, C17, C31, C19, C6, C23, C25, C28, C20

---

atom  x (Å)   y (Å)   z (Å)
C1    0.555   1.204   -1.030
C2    0.543   3.622   -0.435
H3    1.413   -2.923  1.717
H4    -2.856  -2.617  1.937
H5    -1.603  -4.295  3.127
H6    0.762   5.691   -0.074
C7    -1.849  -1.029  0.915
C8    1.055   2.445   -1.109
H9    1.945   2.569   -1.715
C10   0.498   -2.393  1.489
N11   -0.782  -4.135  2.569
C12   -1.904  -2.217  1.617
H13   2.010   4.933   -1.207
C14   -0.628  -0.511  0.473
H15   -2.752  -0.479  0.694
C16   0.726   -0.224  -2.862
F17   0.783   0.725   -3.794
O18   -1.587  1.555   -0.143
C19   -0.727  -2.916  1.914
C20   -0.640  0.792   -0.224
F21   1.424   -1.264  -3.279
H22   0.064   -4.421  3.029
C23   1.138   4.814   -0.578
H24   1.504   -0.828  0.454
C25   0.545   -1.210  0.771
H26   -0.340  3.514   0.175
F27   -0.551  -0.583  -2.746
O28   1.257   0.182   -1.688

Bonds of each atom but hydrogen, with their lengths:
C1: C8 1.340, C20 1.499, O28 1.404
C2: C8 1.450, C23 1.340, H26 1.079
C7: C12 1.381, C14 1.398, H15 1.080
C8: C1 1.340, C2 1.450, H9 1.084
C10: H3 1.082, C19 1.398, C25 1.385
N11: H5 1.005, C19 1.385, H22 1.005
C12: H4 1.081, C7 1.381, C19 1.401
C14: C7 1.398, C20 1.478, C25 1.398
C16: F17 1.331, F21 1.320, F27 1.332, O28 1.351
F17: C16 1.331
O18: C20 1.219
C19: C10 1.398, N11 1.385, C12 1.401
C20: C1 1.499, C14 1.478, O18 1.219
F21: C16 1.320
C23: C2 1.340, H6 1.079, H13 1.082
C25: C10 1.385, C14 1.398, H24 1.080
F27: C16 1.332
O28: C1 1.404, C16 1.351

Double bonds: C1=C8, C2=C23, O18=C20
Aromatic bonds: C7:C12, C7:C14, C10:C19, C10:C25, C12:C19, C14:C25

SMILES: C=C/C=C(/OC(F)(F)F)C(=O)c1ccc(N)cc1

Atoms in the order of the SMILES: C23, C2, C8, C1, O28, C16, F17, F27, F21, C20, O18, C14, C25, C10, C19, N11, C12, C7

---

atom  x (Å)   y (Å)   z (Å)
H1    1.345   -3.268  -0.065
H2    -0.040  0.489   1.477
C3    -1.643  0.301   -1.391
H4    4.346   1.807   0.982
C5    -2.467  2.456   -0.751
H6    3.660   2.197   -0.615
H7    2.079   1.527   0.882
H8    -1.716  -1.654  2.390
H9    -3.943  2.489   0.800
H10   -3.944  0.031   1.069
H11   5.378   1.768   -0.465
C12   4.381   1.574   -0.084
C13   -2.472  -0.319  -0.455
H14   -3.396  -2.195  0.035
H15   -2.104  -2.310  -1.157
H16   -0.993  2.154   -2.275
H17   -0.983  -0.303  -2.001
Si18  -1.186  -2.218  1.129
H19   -1.057  -3.687  1.252
C20   -3.301  1.870   0.191
C21   0.471   -1.474  0.755
C22   1.931   0.480   0.668
H23   3.490   -2.208  -0.669
C24   2.702   -1.636  -0.202
Cl25  -2.463  4.180   -0.936
C26   1.494   -2.215  0.142
C27   -2.415  -1.803  -0.242
C28   2.924   -0.282  0.059
C29   -1.636  1.681   -1.547
O30   4.136   0.200   -0.316
C31   -3.296  0.488   0.333
C32   0.722   -0.123  1.008

Bonds of each atom but hydrogen, with their lengths:
C3: C13 1.396, H17 1.083, C29 1.389
C5: C20 1.388, Cl25 1.734, C29 1.387
C12: H4 1.092, H6 1.091, H11 1.085, O30 1.415
C13: C3 1.396, C27 1.500, C31 1.397
Si18: H8 1.480, H19 1.480, C21 1.854, C27 1.887
C20: C5 1.388, H9 1.080, C31 1.389
C21: Si18 1.854, C26 1.404, C32 1.397
C22: H7 1.079, C28 1.392, C32 1.393
C24: H23 1.080, C26 1.383, C28 1.397
Cl25: C5 1.734
C26: H1 1.083, C21 1.404, C24 1.383
C27: C13 1.500, H14 1.092, H15 1.091, Si18 1.887
C28: C22 1.392, C24 1.397, O30 1.357
C29: C3 1.389, C5 1.387, H16 1.080
O30: C12 1.415, C28 1.357
C31: H10 1.082, C13 1.397, C20 1.389
C32: H2 1.084, C21 1.397, C22 1.393

Aromatic bonds: C3:C13, C3:C29, C5:C20, C5:C29, C13:C31, C20:C31, C21:C26, C21:C32, C22:C28, C22:C32, C24:C26, C24:C28

SMILES: COc1ccc([SiH2]Cc2ccc(Cl)cc2)cc1

Atoms in the order of the SMILES: C12, O30, C28, C22, C32, C21, Si18, C27, C13, C3, C29, C5, Cl25, C20, C31, C26, C24

---

atom  x (Å)   y (Å)   z (Å)
O1    -0.269  -0.369  -2.076
C2    0.697   0.256   -1.661
C3    1.180   0.281   -0.259
H4    -0.331  -0.689  3.226
H5    1.176   1.048   -3.467
H6    1.152   0.037   1.778
H7    -1.492  -0.482  -0.723
N8    1.485   0.964   -2.515
H9    2.220   0.564   -0.158
H10   -2.097  -1.026  2.788
C11   -1.106  -0.727  2.479
C12   0.538   -0.018  0.887
H13   -2.682  -0.745  0.457
H14   2.184   1.596   -2.175
C15   -0.842  -0.388  1.197
N16   -1.813  -0.299  0.220

Bonds of each atom but hydrogen, with their lengths:
O1: C2 1.223
C2: O1 1.223, C3 1.483, N8 1.361
C3: C2 1.483, H9 1.083, C12 1.347
N8: C2 1.361, H5 1.004, H14 1.002
C11: H4 1.077, H10 1.080, C15 1.352
C12: C3 1.347, H6 1.083, C15 1.462
C15: C11 1.352, C12 1.462, N16 1.380
N16: H7 1.013, H13 1.005, C15 1.380

Double bonds: O1=C2, C3=C12, C11=C15

SMILES: C=C(N)/C=C\C(N)=O

Atoms in the order of the SMILES: C11, C15, N16, C12, C3, C2, N8, O1